Tautomeric equilibria, calculated (gas phase, 298.15 K, machine-learned potential, ±0.4 kcal/mol):

tautomer A           tautomer B           ΔH (A to B) (kcal/mol)  ΔG (A to B) (kcal/mol)
N#CC=CC=[N+]([O-])O  N#CC=CC[N+](=O)[O-]  -4.2                    -4.5
N#CCC=CCC(=N)O       N#CCC=CCC(N)=O       -12.1                   -11.5
N#CCC=CC=C(N)O       N#CCC=CCC(N)=O       -17.5                   -16.8